Reaction enthalpies from bond strengths (calculated, gas phase, 298.15 K, bond dissociation enthalpies in kJ/mol, ±3 kJ/mol):

O=C(NC(F)[N+](=O)[O-])c1ccccc1 + N -> N[N+](=O)[O-] + O=C(NCF)c1ccccc1; broken N-C in O=C(NC(F)[N+](=O)[O-])c1ccccc1 238, N-H in N 449; formed N-N in N[N+](=O)[O-] 215, C-H in O=C(NCF)c1ccccc1 412; ΔH 687 - 627 = 60 kJ/mol

O=C(NC(O)[N+](=O)[O-])c1ccccc1 + CCl -> C + O=C(NC(O)[N+](=O)[O-])c1ccc(Cl)cc1; broken H-C in O=C(NC(O)[N+](=O)[O-])c1ccccc1 473, C-Cl in CCl 350; formed H-C in C 438, C-Cl in O=C(NC(O)[N+](=O)[O-])c1ccc(Cl)cc1 405; ΔH 823 - 843 = -20 kJ/mol

O=C(NC(S)C(=O)O)c1ccccc1 + S -> O=C(O)C(S)NS + O=Cc1ccccc1; broken N-C in O=C(NC(S)C(=O)O)c1ccccc1 403, S-H in S 380; formed N-S in O=C(O)C(S)NS 265, C-H in O=Cc1ccccc1 380; ΔH 783 - 645 = 138 kJ/mol

O=C(NC(S)CO)c1ccccc1 + F -> O=C(NC(F)S)c1ccccc1 + CO; broken C-C in O=C(NC(S)CO)c1ccccc1 335, F-H in F 570; formed C-F in O=C(NC(F)S)c1ccccc1 443, C-H in CO 402; ΔH 905 - 845 = 60 kJ/mol